## Conformers (calculated, isolated molecules, atoms numbered as in the SMILES, hydrogens last, machine-learned potential, ±0.1 kcal/mol)

### CC(C)(C)COCOCC1CCC1

conformer,shape,ΔE (kcal/mol)
1,C1-C2-C5-O6 62°; C2-C5-O6-C7 -175°; C5-O6-C7-O8 67°; O6-C7-O8-C9 67°; C7-O8-C9-C10 -175°,0.00
2,C1-C2-C5-O6 59°; C2-C5-O6-C7 177°; C5-O6-C7-O8 -66°; O6-C7-O8-C9 -67°; C7-O8-C9-C10 175°,0.05
3,C1-C2-C5-O6 179°; C2-C5-O6-C7 178°; C5-O6-C7-O8 -67°; O6-C7-O8-C9 -65°; C7-O8-C9-C10 -180°,0.70
4,C1-C2-C5-O6 179°; C2-C5-O6-C7 177°; C5-O6-C7-O8 -66°; O6-C7-O8-C9 -66°; C7-O8-C9-C10 -180°,0.71
5,C1-C2-C5-O6 -179°; C2-C5-O6-C7 180°; C5-O6-C7-O8 68°; O6-C7-O8-C9 85°; C7-O8-C9-C10 -63°,1.52

### CC(C)(C)COCOCCO

conformer,shape,ΔE (kcal/mol)
1,C1-C2-C5-O6 -61°; C2-C5-O6-C7 -179°; C5-O6-C7-O8 67°; O6-C7-O8-C9 64°; C7-O8-C9-C10 172°,0.00
2,C1-C2-C5-O6 -62°; C2-C5-O6-C7 178°; C5-O6-C7-O8 -67°; O6-C7-O8-C9 -63°; C7-O8-C9-C10 175°,0.15
3,C1-C2-C5-O6 63°; C2-C5-O6-C7 -175°; C5-O6-C7-O8 67°; O6-C7-O8-C9 54°; C7-O8-C9-C10 46°; hydrogen bond O11-H···O6 1.94 Å,2.19
4,C1-C2-C5-O6 60°; C2-C5-O6-C7 -179°; C5-O6-C7-O8 179°; O6-C7-O8-C9 -67°; C7-O8-C9-C10 -169°,2.62

### CC(C)(C)COCOC[N+](=O)[O-]

conformer,shape,ΔE (kcal/mol)
1,C1-C2-C5-O6 179°; C2-C5-O6-C7 175°; C5-O6-C7-O8 78°; O6-C7-O8-C9 62°; C7-O8-C9-N10 -89°,0.00
2,C1-C2-C5-O6 60°; C2-C5-O6-C7 177°; C5-O6-C7-O8 -70°; O6-C7-O8-C9 -62°; C7-O8-C9-N10 -82°,0.16
3,C1-C2-C5-O6 -61°; C2-C5-O6-C7 -180°; C5-O6-C7-O8 -175°; O6-C7-O8-C9 57°; C7-O8-C9-N10 -86°,3.72

### CC(C)(C)COCOCc1ccc(Cl)cc1

conformer,shape,ΔE (kcal/mol)
1,C1-C2-C5-O6 61°; C2-C5-O6-C7 -173°; C5-O6-C7-O8 -70°; O6-C7-O8-C9 -66°; C7-O8-C9-C10 94°,0.00
2,C1-C2-C5-O6 60°; C2-C5-O6-C7 -179°; C5-O6-C7-O8 -66°; O6-C7-O8-C9 -59°; C7-O8-C9-C10 -62°,0.30
3,C1-C2-C5-O6 179°; C2-C5-O6-C7 179°; C5-O6-C7-O8 64°; O6-C7-O8-C9 64°; C7-O8-C9-C10 -180°,0.91
4,C1-C2-C5-O6 -61°; C2-C5-O6-C7 -175°; C5-O6-C7-O8 66°; O6-C7-O8-C9 64°; C7-O8-C9-C10 -173°,0.95

### CC(C)(C)COCOCc1cccs1

conformer,shape,ΔE (kcal/mol)
1,C1-C2-C5-O6 -61°; C2-C5-O6-C7 -179°; C5-O6-C7-O8 -66°; O6-C7-O8-C9 -60°; C7-O8-C9-C10 -61°,0.00
2,C1-C2-C5-O6 -179°; C2-C5-O6-C7 -163°; C5-O6-C7-O8 -65°; O6-C7-O8-C9 -67°; C7-O8-C9-C10 92°,0.48
3,C1-C2-C5-O6 -178°; C2-C5-O6-C7 -175°; C5-O6-C7-O8 68°; O6-C7-O8-C9 58°; C7-O8-C9-C10 60°,0.67
4,C1-C2-C5-O6 -63°; C2-C5-O6-C7 171°; C5-O6-C7-O8 68°; O6-C7-O8-C9 68°; C7-O8-C9-C10 -93°,1.02
5,C1-C2-C5-O6 -179°; C2-C5-O6-C7 -173°; C5-O6-C7-O8 68°; O6-C7-O8-C9 64°; C7-O8-C9-C10 174°,1.78

### CC(C)COCOCC(N)=O

conformer,shape,ΔE (kcal/mol)
1,C1-C2-C4-O5 -174°; C2-C4-O5-C6 -172°; C4-O5-C6-O7 -65°; O5-C6-O7-C8 -64°; C6-O7-C8-C9 -180°,0.00
2,C1-C2-C4-O5 62°; C2-C4-O5-C6 177°; C4-O5-C6-O7 -68°; O5-C6-O7-C8 -64°; C6-O7-C8-C9 177°,0.17
3,C1-C2-C4-O5 64°; C2-C4-O5-C6 -178°; C4-O5-C6-O7 69°; O5-C6-O7-C8 68°; C6-O7-C8-C9 88°,0.84
4,C1-C2-C4-O5 176°; C2-C4-O5-C6 178°; C4-O5-C6-O7 -173°; O5-C6-O7-C8 71°; C6-O7-C8-C9 -97°,1.99
5,C1-C2-C4-O5 -60°; C2-C4-O5-C6 -180°; C4-O5-C6-O7 -180°; O5-C6-O7-C8 -74°; C6-O7-C8-C9 99°,2.35